**Deprotonation enthalpies of CC(C)CC=COS(C)(=O)=O (calculated, isolated molecules, 298.15 K, ±2 kJ/mol)**

| ion formed | atom | deprotonation enthalpy (kJ/mol) |
| --- | --- | --- |
| [CH2-]S(=O)(=O)OC=CCC(C)C | C | 1491.5 |